Relaxed molecules: computed positions (Å); atoms in no particular order

27
C8H16O3
C -1.302 -2.643 -0.485
H 1.571 3.158 -0.769
H -0.382 -3.135 -0.801
O 2.424 0.698 1.448
H -2.555 -4.184 -1.294
H -0.904 -0.805 -1.552
C -2.439 -3.101 -1.369
H 1.972 3.104 2.270
C -0.024 -0.632 0.372
H -2.041 -0.623 -0.247
H 2.396 4.361 0.209
H -2.835 -3.036 -3.280
H 2.237 -0.242 1.544
C 1.405 2.838 1.378
H 0.864 0.971 -0.671
H 0.624 1.110 2.360
C 0.318 0.837 0.266
H 0.442 3.349 1.448
H 3.090 2.748 0.032
H -1.495 -2.960 0.539
C 1.159 1.339 1.432
H -3.375 -2.634 -1.045
O -2.136 -2.721 -2.706
H -0.608 1.410 0.173
O 0.558 -1.369 1.145
C -1.117 -1.138 -0.534
C 2.158 3.300 0.139

Bonds of each atom but hydrogen, with their lengths:
C1: H3 1.090, C7 1.511, H20 1.089, C26 1.517
O4: H13 0.963, C21 1.418
C7: C1 1.511, H5 1.092, H22 1.095, O23 1.423
C9: C17 1.512, O25 1.216, C26 1.507
C14: H8 1.090, H18 1.092, C21 1.520, C27 1.522
C17: C9 1.512, H15 1.093, C21 1.523, H24 1.093
C21: O4 1.418, C14 1.520, H16 1.095, C17 1.523
O23: C7 1.423, H12 0.958
O25: C9 1.216
C26: C1 1.517, H6 1.092, C9 1.507, H10 1.096
C27: H2 1.091, H11 1.090, C14 1.522, H19 1.088

Double bond: C9=O25

SMILES: CC[C@H](O)CC(=O)CCCO

Atoms in the order of the SMILES: C27, C14, C21, O4, C17, C9, O25, C26, C1, C7, O23

16
C6H7NOS
N -1.790 3.379 -0.464
H 1.652 -1.887 0.487
C -0.785 -1.119 1.320
H -0.913 -1.029 2.410
H 2.151 -0.783 -0.823
C -0.608 0.125 -0.849
O -0.862 -2.185 0.758
S 1.339 0.434 1.102
C -0.406 0.166 0.623
C -1.096 1.144 -1.569
C 2.136 -0.941 0.252
H -0.928 1.006 1.084
C -1.478 2.382 -0.964
H -1.220 1.066 -2.638
H -0.351 -0.797 -1.351
H 3.158 -0.962 0.622

Bonds of each atom but hydrogen, with their lengths:
N1: C13 1.158
C3: H4 1.101, O7 1.208, C9 1.510
C6: C9 1.486, C10 1.340, H15 1.081
O7: C3 1.208
S8: C9 1.829, C11 1.802
C9: C3 1.510, C6 1.486, S8 1.829, H12 1.091
C10: C6 1.340, C13 1.430, H14 1.079
C11: H2 1.088, H5 1.087, S8 1.802, H16 1.087
C13: N1 1.158, C10 1.430

Double bonds: C3=O7, C6=C10
Triple bond: N1#C13

SMILES: CS[C@H](C=O)/C=C\C#N

Atoms in the order of the SMILES: C11, S8, C9, C3, O7, C6, C10, C13, N1

24
C11H9NO3
C 0.112 -2.285 -0.035
C 0.131 0.183 0.487
H -2.264 -0.585 1.476
H 0.147 -3.253 0.483
H 2.106 0.124 1.323
O 1.259 -2.089 -0.799
N 1.529 5.043 -1.367
C 1.766 1.954 0.274
C -0.203 -1.195 0.999
H 0.334 -1.373 1.929
H 1.022 -2.282 -1.714
O -1.227 -2.561 -2.035
C 1.230 3.996 -0.971
C -0.409 2.188 -0.754
C -1.698 -1.461 1.179
H -1.750 0.550 -0.502
O -2.188 -1.871 -0.120
H -1.106 2.768 -1.340
C -0.766 0.936 -0.272
C -1.151 -2.280 -0.875
H 2.748 2.355 0.480
H -1.880 -2.271 1.885
C 0.859 2.701 -0.479
C 1.398 0.706 0.748

Bonds of each atom but hydrogen, with their lengths:
C1: H4 1.098, O6 1.392, C9 1.535, C20 1.517
C2: C9 1.508, C19 1.396, C24 1.395
O6: C1 1.392, H11 0.965
N7: C13 1.159
C8: H21 1.081, C23 1.396, C24 1.385
C9: C1 1.535, C2 1.508, H10 1.089, C15 1.529
O12: C20 1.196
C13: N7 1.159, C23 1.434
C14: H18 1.080, C19 1.388, C23 1.395
C15: H3 1.084, C9 1.529, O17 1.448, H22 1.090
O17: C15 1.448, C20 1.346
C19: C2 1.396, C14 1.388, H16 1.082
C20: C1 1.517, O12 1.196, O17 1.346
C23: C8 1.396, C13 1.434, C14 1.395
C24: C2 1.395, H5 1.082, C8 1.385

Double bond: O12=C20
Triple bond: N7#C13
Aromatic bonds: C2:C19, C2:C24, C8:C23, C8:C24, C14:C19, C14:C23

SMILES: N#Cc1ccc([C@H]2COC(=O)[C@H]2O)cc1

Atoms in the order of the SMILES: N7, C13, C23, C8, C24, C2, C9, C15, O17, C20, O12, C1, O6, C19, C14

31
C11H17NO2
C 2.175 -0.088 -0.141
C -1.215 -0.680 0.723
C 0.920 0.140 -0.573
C 2.634 -1.300 0.507
H 1.933 -2.119 0.596
H -2.935 -0.698 -0.584
H -0.566 -2.538 1.646
H 0.361 3.288 -2.914
H -0.997 3.651 -1.844
C -1.380 0.773 1.157
H 0.276 -1.107 2.266
H 4.202 -2.364 1.436
H 1.328 2.052 -1.220
O -0.091 -1.945 -0.970
H -3.269 -1.205 1.083
H -1.300 2.882 -3.404
H 4.612 -0.650 0.880
C -0.529 1.577 -1.924
C -0.175 -0.890 -0.383
O -1.417 0.750 -2.004
C -2.550 -1.259 0.265
N 0.601 1.357 -1.186
H 2.914 0.696 -0.278
H -1.826 1.376 0.369
C 3.883 -1.446 0.969
C -0.684 -1.490 1.917
C -0.610 2.936 -2.570
H -2.043 0.809 2.021
H -2.431 -2.298 -0.032
H -1.395 -1.421 2.741
H -0.427 1.215 1.452

Bonds of each atom but hydrogen, with their lengths:
C1: C3 1.347, C4 1.449, H23 1.086
C2: C10 1.525, C19 1.533, C21 1.526, C26 1.537
C3: C1 1.347, C19 1.515, N22 1.400
C4: C1 1.449, H5 1.082, C25 1.340
C10: C2 1.525, H24 1.088, H28 1.090, H31 1.091
O14: C19 1.210
C18: O20 1.216, N22 1.367, C27 1.507
C19: C2 1.533, C3 1.515, O14 1.210
O20: C18 1.216
C21: C2 1.526, H6 1.088, H15 1.090, H29 1.087
N22: C3 1.400, H13 1.006, C18 1.367
C25: C4 1.340, H12 1.078, H17 1.083
C26: C2 1.537, H7 1.089, H11 1.091, H30 1.091
C27: H8 1.089, H9 1.090, H16 1.084, C18 1.507

Double bonds: C1=C3, C4=C25, O14=C19, C18=O20

SMILES: C=C/C=C(/NC(C)=O)C(=O)C(C)(C)C

Atoms in the order of the SMILES: C25, C4, C1, C3, N22, C18, C27, O20, C19, O14, C2, C10, C21, C26

30
C9H19ClO
H -4.205 1.643 -0.535
H 0.170 0.987 -1.056
C 2.199 -2.619 -0.102
C -1.675 0.558 -0.075
C 1.885 -1.124 -0.118
H 2.040 -0.891 2.036
H -0.034 -1.501 -1.002
C -2.161 1.993 0.023
O -3.923 1.489 1.517
C 2.508 -0.502 -1.366
H -2.051 -0.017 0.768
H -1.896 2.528 -0.892
H 2.070 -0.928 -2.271
C 0.358 -0.967 -0.133
H -4.871 1.467 1.645
H 3.276 -2.788 -0.084
Cl -2.418 -0.218 -1.527
H -0.048 -1.471 0.751
H -3.920 3.177 0.309
H 0.226 1.015 0.702
C -3.646 2.120 0.272
H 1.793 -3.109 -0.989
H -1.630 2.466 0.853
H 3.582 -0.694 -1.388
C 2.491 -0.482 1.130
H 1.766 -3.098 0.778
C -0.163 0.463 -0.157
H 2.350 0.599 1.138
H 3.564 -0.675 1.172
H 2.365 0.578 -1.395

Bonds of each atom but hydrogen, with their lengths:
C3: C5 1.528, H16 1.090, H22 1.092, H26 1.091
C4: C8 1.518, H11 1.087, Cl17 1.806, C27 1.517
C5: C3 1.528, C10 1.527, C14 1.535, C25 1.529
C8: C4 1.518, H12 1.093, C21 1.511, H23 1.093
O9: H15 0.957, C21 1.423
C10: C5 1.527, H13 1.092, H24 1.091, H30 1.090
C14: C5 1.535, H7 1.093, H18 1.096, C27 1.522
Cl17: C4 1.806
C21: H1 1.091, C8 1.511, O9 1.423, H19 1.093
C25: C5 1.529, H6 1.092, H28 1.090, H29 1.091
C27: H2 1.093, C4 1.517, C14 1.522, H20 1.093

SMILES: CC(C)(C)CC[C@H](Cl)CCO

Atoms in the order of the SMILES: C10, C5, C3, C25, C14, C27, C4, Cl17, C8, C21, O9

28
C12H13ClO2
C -0.034 3.155 2.473
C 0.077 -1.203 -0.010
H -1.044 2.574 -0.691
H -1.714 3.835 1.328
H -0.385 -0.694 0.835
C 0.712 1.724 0.211
H -3.028 -4.336 -1.397
H -1.526 -5.111 -1.901
H -2.093 -5.282 -0.242
H 1.727 2.359 3.392
H 0.974 1.557 -1.896
C -0.439 2.510 0.204
Cl -0.502 4.043 3.885
C 0.113 -0.257 -1.211
H 2.509 -0.179 -1.616
H 0.167 -1.782 -2.407
H 2.393 1.080 1.365
O 2.395 0.450 -0.895
C 1.123 2.391 2.498
C 1.492 1.675 1.363
H 1.099 -1.456 0.274
C -0.667 -2.416 -0.342
C -1.275 -3.397 -0.698
C -0.822 3.225 1.332
C -2.019 -4.594 -1.081
O 0.594 -0.920 -2.370
C 1.068 0.920 -1.009
H -0.894 0.132 -1.390

Bonds of each atom but hydrogen, with their lengths:
C1: Cl13 1.732, C19 1.387, C24 1.388
C2: H5 1.089, C14 1.529, H21 1.090, C22 1.461
C6: C12 1.394, C20 1.392, C27 1.504
C12: H3 1.082, C6 1.394, C24 1.389
Cl13: C1 1.732
C14: C2 1.529, O26 1.419, C27 1.529, H28 1.094
O18: H15 0.964, C27 1.412
C19: C1 1.387, H10 1.079, C20 1.392
C20: C6 1.392, H17 1.080, C19 1.392
C22: C2 1.461, C23 1.208
C23: C22 1.208, C25 1.460
C24: C1 1.388, H4 1.081, C12 1.389
C25: H7 1.088, H8 1.088, H9 1.088, C23 1.460
O26: C14 1.419, H16 0.963
C27: C6 1.504, H11 1.096, C14 1.529, O18 1.412

Triple bond: C22#C23
Aromatic bonds: C1:C19, C1:C24, C6:C12, C6:C20, C12:C24, C19:C20

SMILES: CC#CC[C@H](O)[C@H](O)c1ccc(Cl)cc1

Atoms in the order of the SMILES: C25, C23, C22, C2, C14, O26, C27, O18, C6, C20, C19, C1, Cl13, C24, C12

24
C7H11F2NO3
C 0.385 -1.419 -2.005
C 1.867 0.863 -1.323
C -2.520 -1.801 2.730
H 2.398 2.224 0.302
N 0.033 1.328 0.166
H -2.365 -2.644 2.062
H -2.023 0.881 -0.118
H -1.612 1.723 1.371
H 1.855 0.944 -2.411
H -3.521 -1.821 3.146
F 1.946 3.209 -1.363
C -1.251 -0.364 1.401
H 2.508 0.021 -1.060
C -1.272 0.964 0.669
H -1.774 -1.831 3.520
O -2.429 -0.569 2.008
C 2.493 2.118 -0.773
C 0.483 0.632 -0.790
H 1.016 -1.100 -2.833
F 3.818 2.119 -1.099
O -0.276 -0.317 -1.390
H -0.403 -2.060 -2.384
O -0.331 -1.138 1.447
H 0.975 -1.965 -1.270

Bonds of each atom but hydrogen, with their lengths:
C1: H19 1.089, O21 1.425, H22 1.084, H24 1.089
C2: H9 1.091, H13 1.090, C17 1.506, C18 1.501
C3: H6 1.087, H10 1.084, H15 1.087, O16 1.431
N5: C14 1.445, C18 1.265
F11: C17 1.356
C12: C14 1.517, O16 1.341, O23 1.203
C14: N5 1.445, H7 1.091, H8 1.088, C12 1.517
O16: C3 1.431, C12 1.341
C17: C2 1.506, H4 1.084, F11 1.356, F20 1.365
C18: C2 1.501, N5 1.265, O21 1.355
F20: C17 1.365
O21: C1 1.425, C18 1.355
O23: C12 1.203

Double bonds: N5=C18, C12=O23

SMILES: COC(=O)C/N=C(/CC(F)F)OC

Atoms in the order of the SMILES: C3, O16, C12, O23, C14, N5, C18, C2, C17, F11, F20, O21, C1